Isomers, computed (gas phase, 298.15 K):

C7H17NSSi (±0.8 kJ/mol):

isomer: relative enthalpy (kJ/mol)
CN(/C=C\S)C[Si](C)(C)C: 4
CN(/C=C/S)C[Si](C)(C)C: 0

C13H12N4OS2 (±4 kJ/mol):

C(#Cc1[nH]nnc1COC1SCCS1)c1cccnc1: 334
O=C(N[C@@H]1CCSc2nc(S)ccc21)c1cncnc1: 0